Calculated bond lengths and angles (gas phase, atoms numbered as in the SMILES, hydrogens last)

NC(=O)c1c(Cl)noc1OC(F)(F)F:

| bond | length (Å) |
| --- | --- |
| N1-C2 | 1.353 |
| C2=O3 | 1.214 |
| C2-C4 | 1.487 |
| C4:C5 | 1.426 |
| C5-Cl6 | 1.704 |
| C5:N7 | 1.306 |
| N7:O8 | 1.394 |
| O8:C9 | 1.332 |
| C9-O10 | 1.340 |
| O10-C11 | 1.375 |
| C11-F12 | 1.320 |
| C11-F13 | 1.326 |
| C11-F14 | 1.310 |
| C9:C4 | 1.361 |

| angle | value (degrees) |
| --- | --- |
| N1-C2-O3 | 123.4 |
| N1-C2-C4 | 116.1 |
| O3-C2-C4 | 120.5 |
| C2-C4-C5 | 134.3 |
| C2-C4-C9 | 124.8 |
| C5-C4-C9 | 100.9 |
| C4-C5-Cl6 | 128.2 |
| C4-C5-N7 | 113.7 |
| Cl6-C5-N7 | 118.1 |
| C5-N7-O8 | 104.8 |
| N7-O8-C9 | 108.5 |
| O8-C9-O10 | 116.2 |
| O8-C9-C4 | 112.2 |
| O10-C9-C4 | 131.5 |

CS(=O)(=O)c1c[nH]c2cc(CO)ccc12:

| bond | length (Å) |
| --- | --- |
| C1-S2 | 1.767 |
| S2=O3 | 1.434 |
| S2=O4 | 1.434 |
| S2-C5 | 1.729 |
| C5:C6 | 1.370 |
| C6:N7 | 1.364 |
| N7:C8 | 1.381 |
| C8:C9 | 1.393 |
| C9:C10 | 1.385 |
| C10-C11 | 1.509 |
| C11-O12 | 1.417 |
| C10:C13 | 1.409 |
| C13:C14 | 1.382 |
| C14:C15 | 1.400 |
| C15:C5 | 1.436 |
| C15:C8 | 1.408 |

| angle | value (degrees) |
| --- | --- |
| C1-S2-O3 | 107.8 |
| C1-S2-O4 | 107.1 |
| C1-S2-C5 | 103.7 |
| O3-S2-O4 | 120.7 |
| O3-S2-C5 | 107.8 |
| O4-S2-C5 | 108.5 |
| S2-C5-C6 | 124.1 |
| S2-C5-C15 | 128.2 |
| C6-C5-C15 | 107.8 |
| C5-C6-N7 | 108.9 |
| C6-N7-C8 | 109.7 |
| N7-C8-C9 | 129.8 |
| N7-C8-C15 | 107.6 |
| C9-C8-C15 | 122.6 |

CC(C)c1ccc2cc(C#N)oc2c1:

| bond | length (Å) |
| --- | --- |
| C1-C2 | 1.528 |
| C2-C3 | 1.528 |
| C2-C4 | 1.511 |
| C4:C5 | 1.412 |
| C5:C6 | 1.381 |
| C6:C7 | 1.400 |
| C7:C8 | 1.435 |
| C8:C9 | 1.357 |
| C9-C10 | 1.419 |
| C10#N11 | 1.158 |
| C9:O12 | 1.370 |
| O12:C13 | 1.363 |
| C13:C14 | 1.387 |
| C14:C4 | 1.388 |
| C13:C7 | 1.395 |

| angle | value (degrees) |
| --- | --- |
| C1-C2-C3 | 110.7 |
| C1-C2-C4 | 111.4 |
| C3-C2-C4 | 111.5 |
| C2-C4-C5 | 120.2 |
| C2-C4-C14 | 120.0 |
| C5-C4-C14 | 119.8 |
| C4-C5-C6 | 122.3 |
| C5-C6-C7 | 118.2 |
| C6-C7-C8 | 135.7 |
| C6-C7-C13 | 118.7 |
| C8-C7-C13 | 105.6 |
| C7-C8-C9 | 105.5 |
| C8-C9-C10 | 130.5 |
| C8-C9-O12 | 112.6 |

CN(C)c1ccc2nc(C#N)[nH]c2c1:

| bond | length (Å) |
| --- | --- |
| C1-N2 | 1.446 |
| N2-C3 | 1.450 |
| N2-C4 | 1.387 |
| C4:C5 | 1.426 |
| C5:C6 | 1.377 |
| C6:C7 | 1.397 |
| C7:N8 | 1.381 |
| N8:C9 | 1.308 |
| C9-C10 | 1.426 |
| C10#N11 | 1.158 |
| C9:N12 | 1.375 |
| N12:C13 | 1.374 |
| C13:C14 | 1.393 |
| C14:C4 | 1.398 |
| C13:C7 | 1.402 |

| angle | value (degrees) |
| --- | --- |
| C1-N2-C3 | 115.8 |
| C1-N2-C4 | 117.4 |
| C3-N2-C4 | 118.4 |
| N2-C4-C5 | 119.8 |
| N2-C4-C14 | 120.9 |
| C5-C4-C14 | 119.3 |
| C4-C5-C6 | 122.5 |
| C5-C6-C7 | 118.4 |
| C6-C7-N8 | 130.1 |
| C6-C7-C13 | 118.9 |
| N8-C7-C13 | 111.0 |
| C7-N8-C9 | 104.1 |
| N8-C9-C10 | 125.4 |
| N8-C9-N12 | 113.7 |